# Calculated geometry and vibrations (isolated molecules, Å, at the energy minimum)

## COC(=O)C[C@H](C)O, C5H10O3

Vibrational wavenumbers, cm⁻¹: 40, 102, 156, 158, 190, 235, 302, 320, 377, 461, 480, 570, 615, 728, 865, 903, 932, 968, 1040, 1085, 1114, 1184, 1186, 1215, 1239, 1243, 1310, 1374, 1398, 1412, 1450, 1463, 1482, 1494, 1498, 1508, 1509, 1775, 3002, 3046, 3052, 3069, 3105, 3125, 3138, 3152, 3185, 3777
Zero-point energy: 95.8 kcal/mol
Entropy at 298.15 K (vibrations below 60 cm^-1 counted as 60): 390.9 J/(mol K)
Rotational constants (GHz): 5.299, 1.058, 0.923

18
COC(=O)C[C@H](C)O
C -0.6383 0.1452 -0.1292
H -1.0916 -0.1678 -1.0727
C -0.0011 1.5174 -0.3037
C -1.0344 2.5543 -0.6800
H -1.5180 2.2750 -1.6157
C 0.6670 -3.0800 1.0556
H 1.6348 0.8567 -1.0665
H -0.5554 3.5210 -0.8170
H 0.0359 -3.9073 1.3565
H 0.4742 1.8016 0.6420
H -1.7941 2.6448 0.0952
O 1.5638 -0.7782 0.2102
O 0.9677 1.4974 -1.3362
H 1.2856 -3.3551 0.2057
H 1.3067 -2.7646 1.8750
O -0.2328 -2.0240 0.6942
H -1.4318 0.1683 0.6181
C 0.3620 -0.9047 0.2685

## COC(=O)C[C@H](O)CCO, C6H12O4

Vibrational wavenumbers, cm⁻¹: 32, 64, 87, 116, 154, 182, 199, 255, 281, 338, 378, 428, 464, 536, 543, 599, 633, 726, 843, 884, 918, 932, 983, 1033, 1065, 1106, 1116, 1143, 1185, 1205, 1216, 1235, 1250, 1260, 1325, 1355, 1390, 1396, 1404, 1449, 1459, 1471, 1474, 1484, 1498, 1508, 1520, 1770, 2986, 2996, 3034, 3054, 3070, 3087, 3093, 3112, 3155, 3187, 3750, 3782
Zero-point energy: 117.5 kcal/mol
Entropy at 298.15 K (vibrations below 60 cm^-1 counted as 60): 437.2 J/(mol K)
Rotational constants (GHz): 4.367, 0.530, 0.490

22
COC(=O)C[C@H](O)CCO
C -0.0739 0.7478 0.5038
O -2.3585 -1.8476 -2.3364
H -2.3649 -0.7012 0.8196
H 3.3673 2.7356 2.3185
H -0.4678 0.7923 1.5187
O 2.1998 0.2863 -0.1483
H 3.7409 1.0772 1.7706
H 0.9126 -0.4627 -1.5058
C -2.0149 -0.6756 -0.2153
H -2.4609 0.1963 -0.6991
C 1.4221 0.8899 0.5569
H -3.5402 -2.1000 -0.7302
H -1.4674 -1.5265 -2.5095
C 3.2247 2.0030 1.5335
C -0.5059 -0.5300 -0.2004
H -1.9333 -2.7992 -0.5430
H -0.0736 -1.3876 0.3294
H -0.4689 1.6114 -0.0366
O -0.0484 -0.5380 -1.5474
H 3.5859 2.3814 0.5814
C -2.4834 -1.9335 -0.9323
O 1.8086 1.7806 1.4720

## COC(=O)C[C@H](O)c1ccc(C)cc1, C11H14O3

Vibrational wavenumbers, cm⁻¹: 19, 30, 42, 58, 66, 140, 155, 184, 197, 222, 300, 318, 344, 366, 412, 421, 489, 536, 560, 574, 630, 650, 707, 728, 786, 827, 848, 859, 904, 930, 964, 991, 1008, 1035, 1040, 1064, 1065, 1121, 1136, 1186, 1198, 1213, 1217, 1236, 1238, 1246, 1256, 1329, 1346, 1368, 1391, 1417, 1440, 1448, 1460, 1482, 1497, 1498, 1502, 1508, 1558, 1626, 1668, 1772, 2998, 3038, 3056, 3069, 3105, 3114, 3126, 3153, 3159, 3171, 3180, 3184, 3214, 3768
Zero-point energy: 146.0 kcal/mol
Entropy at 298.15 K (vibrations below 60 cm^-1 counted as 60): 503.8 J/(mol K)
Rotational constants (GHz): 2.026, 0.275, 0.257

28
COC(=O)C[C@H](O)c1ccc(C)cc1
H -1.7910 0.7369 0.5257
C -0.4833 -0.7698 -0.2100
H 0.2464 -2.2010 1.1995
O 0.6480 3.5143 1.6903
H 0.6423 4.2404 3.6350
C -0.1034 2.4254 1.8759
O -1.0050 -0.3736 2.0760
H 1.1723 0.8769 1.2113
H -0.4613 -1.1876 -3.5781
C -0.2983 -1.4155 -2.5325
H -1.2334 0.3268 2.6977
H -0.6271 4.8893 2.5840
H -1.1435 0.4345 -1.8612
C 0.4815 -2.8937 -0.8233
C 0.1017 -1.9788 0.1527
C 0.2341 1.3378 0.8940
C 0.2891 -2.6294 -2.1779
H 0.4104 1.7839 -0.0840
H -0.1450 -4.3366 -3.4066
O -0.9416 2.3419 2.7451
H 0.9360 -3.8303 -0.5255
C 0.4113 4.5735 2.6271
C 0.6719 -3.6372 -3.2244
C -0.6817 -0.4989 -1.5618
H 0.9087 -3.1512 -4.1692
C -0.8495 0.2614 0.8244
H 1.5383 -4.2173 -2.9115
H 1.0723 5.3778 2.3273

## CO[C@H](O)CC(C)C, C6H14O2

Vibrational wavenumbers, cm⁻¹: 44, 101, 110, 158, 202, 236, 251, 289, 319, 337, 364, 417, 469, 551, 598, 832, 847, 932, 961, 975, 989, 1048, 1094, 1126, 1167, 1175, 1187, 1204, 1228, 1245, 1302, 1344, 1378, 1388, 1404, 1414, 1424, 1451, 1475, 1480, 1495, 1499, 1502, 1512, 1519, 1523, 3014, 3016, 3025, 3028, 3038, 3052, 3075, 3093, 3097, 3105, 3110, 3114, 3149, 3810
Zero-point energy: 124.8 kcal/mol
Entropy at 298.15 K (vibrations below 60 cm^-1 counted as 60): 409.0 J/(mol K)
Rotational constants (GHz): 3.298, 1.123, 0.996

22
CO[C@H](O)CC(C)C
O 0.0271 -0.9462 -1.5293
C 0.7763 -0.9925 -0.3475
H 0.9551 1.8638 1.4177
C -0.1387 -0.5844 0.7872
C 0.2917 1.8930 0.5505
H 1.3537 -2.0575 -2.6772
H -0.9314 -1.3366 0.8545
H 0.4389 -0.6362 1.7137
H 0.9019 1.7913 -0.3462
H 0.6119 -2.8720 0.0427
O 1.3371 -2.2663 -0.1344
H 1.5488 -0.2932 -2.7740
C 0.8224 -1.1065 -2.6899
H -2.4751 0.3045 1.8929
H -0.1750 2.8773 0.5213
C -1.6964 1.0642 1.8242
H -1.1390 1.0590 2.7631
H 0.1492 -1.0748 -3.5409
H 1.6426 -0.3303 -0.4319
H -1.3547 0.8072 -0.2723
C -0.7663 0.7998 0.6469
H -2.1799 2.0362 1.7287

## CO[C@H](O)CC1CC1, C6H12O2

Vibrational wavenumbers, cm⁻¹: 76, 101, 112, 167, 200, 294, 314, 338, 419, 422, 577, 682, 778, 811, 842, 864, 927, 951, 975, 1047, 1058, 1082, 1094, 1146, 1152, 1176, 1188, 1209, 1223, 1232, 1272, 1298, 1357, 1397, 1433, 1452, 1473, 1479, 1481, 1498, 1519, 1524, 3013, 3027, 3049, 3093, 3096, 3139, 3147, 3148, 3180, 3226, 3241, 3800
Zero-point energy: 111.2 kcal/mol
Entropy at 298.15 K (vibrations below 60 cm^-1 counted as 60): 386.7 J/(mol K)
Rotational constants (GHz): 4.496, 1.129, 1.058

20
CO[C@H](O)CC1CC1
O 0.3456 1.3229 1.1925
H -1.6837 -0.9013 -0.1233
C 0.9301 1.6173 2.4476
C -1.0702 0.0017 -0.1365
H 0.1627 1.6829 3.2242
H 1.4228 -1.4071 -2.1640
H -0.2862 -0.1684 -3.5262
H 0.5384 0.8025 -1.3925
H 1.0255 -1.1087 0.5981
O 0.5235 -0.9858 1.4096
C -0.3407 0.0998 1.1907
C 0.4110 -1.3690 -1.7898
C -0.1319 -0.0416 -1.3137
H -1.0422 0.0731 2.0303
C -0.6117 -0.6281 -2.6063
H -1.6149 -1.0280 -2.6263
H 0.0796 -2.2591 -1.2741
H 1.6579 0.8580 2.7317
H -1.7387 0.8594 -0.2206
H 1.4231 2.5794 2.3488

## CO[C@H](O)CF, C3H7FO2

Vibrational wavenumbers, cm⁻¹: 110, 113, 183, 242, 319, 388, 440, 577, 734, 869, 944, 1052, 1100, 1136, 1163, 1188, 1230, 1286, 1309, 1396, 1422, 1460, 1481, 1499, 1504, 1523, 3017, 3024, 3084, 3100, 3150, 3157, 3800
Zero-point energy: 67.2 kcal/mol
Entropy at 298.15 K (vibrations below 60 cm^-1 counted as 60): 340.9 J/(mol K)
Rotational constants (GHz): 6.523, 2.382, 2.088

13
CO[C@H](O)CF
C -0.2427 -0.4370 0.0275
H 1.6559 0.2480 1.6936
H 0.2133 -0.6406 -1.8192
F -1.8127 0.2608 -1.5869
H -2.2039 0.3756 0.3848
C 1.5868 0.8229 0.7659
O 0.2519 0.8409 0.2912
H -2.1881 -1.2651 -0.3384
H 1.8630 1.8539 0.9601
C -1.7073 -0.2894 -0.3171
H -0.1296 -1.0773 0.9091
O 0.4511 -1.0855 -0.9991
H 2.2623 0.3927 0.0284